## Reaction enthalpies from bond strengths, calculated (isolated molecules, 298.15 K, bond dissociation enthalpies in kJ/mol, ±2 kJ/mol)

O=C(O)CC(=O)c1cccc([N+](=O)[O-])c1 + ammonia, N -> NC(=O)c1cccc([N+](=O)[O-])c1 + acetic acid, CC(=O)O
Broken: C-C in O=C(O)CC(=O)c1cccc([N+](=O)[O-])c1 330.7, N-H in ammonia, N 448.6
Formed: C-N in NC(=O)c1cccc([N+](=O)[O-])c1 416.0, C-H in acetic acid, CC(=O)O 412.6
ΔH = 779.3 - 828.6 = -49.3 kJ/mol

CC(=O)OC(N)CCCl + hydrogen fluoride, F -> CC(=O)F + NC(O)CCCl
Broken: C-O in CC(=O)OC(N)CCCl 425.2, F-H in hydrogen fluoride, F 570.3
Formed: C-F in CC(=O)F 509.2, O-H in NC(O)CCCl 446.3
ΔH = 995.5 - 955.5 = 40.0 kJ/mol

C#CCCN=C + ammonia, N -> C=NCN + propyne, C#CC
Broken: C-C in C#CCCN=C 279.6, N-H in ammonia, N 448.6
Formed: C-N in C=NCN 318.7, C-H in propyne, C#CC 382.9
ΔH = 728.2 - 701.6 = 26.6 kJ/mol

CC(=O)NCC=CC(=O)CC(F)(F)F + hydrogen sulfide, S -> CC(=O)NCC=CS + O=CCC(F)(F)F
Broken: C-C in CC(=O)NCC=CC(=O)CC(F)(F)F 407.3, S-H in hydrogen sulfide, S 380.5
Formed: C-S in CC(=O)NCC=CS 368.0, C-H in O=CCC(F)(F)F 376.5
ΔH = 787.8 - 744.5 = 43.3 kJ/mol